# Reaction enthalpies from bond strengths, calculated (isolated molecules, 298.15 K, bond dissociation enthalpies in kcal/mol, ±0.5 kcal/mol)

C=CC=CC(=C)C + N -> C=CC(N)=CC(=C)C + [H][H]; broken C-H in C=CC=CC(=C)C 102.8, N-H in N 107.2; formed C-N in C=CC(N)=CC(=C)C 92.8, H-H in [H][H] 104.1; ΔH 210.0 - 196.9 = 13.1 kcal/mol

N#CCCCCC(=O)O + [H][H] -> CCCCC#N + O=CO; broken C-C in N#CCCCCC(=O)O 92.6, H-H in [H][H] 104.1; formed C-H in CCCCC#N 101.4, C-H in O=CO 98.4; ΔH 196.7 - 199.8 = -3.1 kcal/mol

CS(=O)(=O)C=CCC(F)(F)F + OO -> CS(=O)(=O)O + OC=CCC(F)(F)F; broken S-C in CS(=O)(=O)C=CCC(F)(F)F 80.5, O-O in OO 50.1; formed S-O in CS(=O)(=O)O 90.4, C-O in OC=CCC(F)(F)F 109.9; ΔH 130.6 - 200.3 = -69.7 kcal/mol